**Enthalpies of isomers, calculated (isolated molecules, 298.15 K)**

C9H8N4O4S2 (±0.8 kcal/mol):

isomer	relative enthalpy (kcal/mol)
CC(=O)[C@@H](Sc1oc(C)cc1[N+](=O)[O-])c1nnns1	73.8
NS(=O)(=O)c1nc(/C=N/c2ccc(/C=N\O)o2)cs1	31.5
O=C(CNS(=O)(=O)c1nnccc1O)c1nccs1	0.0

C2H6FOPS (±0.3 kcal/mol):

isomer	relative enthalpy (kcal/mol)
C[S@@](=O)[P@H]CF	20.4
C[S@@](=O)C[P@H]F	0.0

C12H13NO5 (±0.3 kcal/mol):

isomer	relative enthalpy (kcal/mol)
O=C(/C=C\CCO)OCc1ccc([N+](=O)[O-])cc1	2.0
O=C(/C=C/CCO)OCc1ccc([N+](=O)[O-])cc1	0.0